Conformers (computed, isolated molecules, atoms numbered as in the SMILES, hydrogens last, ±0.4 kJ/mol)

CS(=O)(=O)[C@H]1CC[C@@H](S(C)(=O)=O)C1:

| conformer | shape | ΔE (kJ/mol) |
| --- | --- | --- |
| 1 | C1-S2-C5-C6 173°; C7-C8-S9-C10 53° | 0.0 |
| 2 | C1-S2-C5-C6 68°; C7-C8-S9-C10 62° | 1.9 |
| 3 | C1-S2-C5-C6 -59°; C7-C8-S9-C10 -62° | 3.3 |
| 4 | C1-S2-C5-C6 -176°; C7-C8-S9-C10 -62° | 4.3 |
| 5 | C1-S2-C5-C6 -178°; C7-C8-S9-C10 -179° | 7.4 |

CS[C@H]1CC[C@H](C(F)(F)F)C1:

| conformer | shape | ΔE (kJ/mol) |
| --- | --- | --- |
| 1 | C1-S2-C3-C4 179°; C5-C6-C7-F8 -177° | 0.0 |
| 2 | C1-S2-C3-C4 67°; C5-C6-C7-F8 -177° | 0.2 |
| 3 | C1-S2-C3-C4 176°; C5-C6-C7-F8 -62° | 1.1 |
| 4 | C1-S2-C3-C4 65°; C5-C6-C7-F8 -179° | 5.1 |
| 5 | C1-S2-C3-C4 175°; C5-C6-C7-F8 62° | 6.4 |

CS[C@H]1CC[C@@H](C(F)(F)F)C1:

| conformer | shape | ΔE (kJ/mol) |
| --- | --- | --- |
| 1 | C1-S2-C3-C4 68°; C5-C6-C7-F8 -65° | 0.0 |
| 2 | C1-S2-C3-C4 -57°; C5-C6-C7-F8 55° | 1.6 |
| 3 | C1-S2-C3-C4 179°; C5-C6-C7-F8 -61° | 2.8 |
| 4 | C1-S2-C3-C4 -60°; C5-C6-C7-F8 179° | 4.5 |

CS[C@H]1CC[C@@H](C(N)=O)C1:

| conformer | shape | ΔE (kJ/mol) |
| --- | --- | --- |
| 1 | C1-S2-C3-C4 178°; C5-C6-C7-N8 71°; C6-C7-N8-H20 -11° | 0.0 |
| 2 | C1-S2-C3-C4 -167°; C5-C6-C7-N8 -45°; C6-C7-N8-H20 175° | 2.4 |
| 3 | C1-S2-C3-C4 59°; C5-C6-C7-N8 56°; C6-C7-N8-H20 6° | 3.1 |
| 4 | C1-S2-C3-C4 69°; C5-C6-C7-N8 -163°; C6-C7-N8-H20 -5° | 6.4 |
| 5 | C1-S2-C3-C4 -64°; C5-C6-C7-N8 -169°; C6-C7-N8-H20 5° | 7.8 |